Bonds broken and formed, calculated (isolated molecules, 298.15 K, bond dissociation enthalpies in kcal/mol, ±0.5 kcal/mol):

CN(C)C1CCC(CN)C1 + CCl -> CC1CC(N(C)C)CC1CN + Cl
Broken: C-H in CN(C)C1CCC(CN)C1 96.5, C-Cl in CCl 83.6
Formed: C-C in CC1CC(N(C)C)CC1CN 86.5, H-Cl in Cl 103.0
ΔH = 180.1 - 189.5 = -9.4 kcal/mol

CC(C)CCCl + C -> CC(C)(C)CCCl + [H][H]
Broken: C-H in CC(C)CCCl 96.9, C-H in C 104.7
Formed: C-C in CC(C)(C)CCCl 86.4, H-H in [H][H] 104.1
ΔH = 201.6 - 190.5 = 11.1 kcal/mol